A relaxed molecule: computed positions (Å); atoms in no particular order

Positions:
H1 -2.511 -0.079 0.572
H2 0.648 1.155 -2.098
S3 -0.121 -1.455 1.372
H4 -0.741 0.269 -2.733
H5 1.065 -0.696 -0.555
C6 -2.259 0.295 -0.420
F7 3.099 -0.247 1.093
H8 -0.393 -1.619 -0.937
C9 2.556 -0.562 2.326
C10 -0.422 0.991 -1.978
S11 0.850 -0.041 2.467
C12 -0.757 0.484 -0.581
H13 3.114 -0.026 3.093
H14 -0.936 1.930 -2.180
H15 -0.412 1.223 0.148
C16 0.008 -0.808 -0.322
H17 2.627 -1.638 2.459
H18 -2.783 1.238 -0.572
H19 -2.633 -0.418 -1.158

SMILES: CC(C)CSSCF